**Tautomeric equilibria, computed (isolated molecules, 298.15 K, ±0.4 kcal/mol)**

{"tautomer_a": "CSC(O)=CN", "tautomer_b": "CSC(=O)CN", "delta_h_a_to_b_kcal_per_mol": -14.3, "delta_g_a_to_b_kcal_per_mol": -14.8}
{"tautomer_a": "CSC(O)C=N", "tautomer_b": "CSC(=O)CN", "delta_h_a_to_b_kcal_per_mol": -14.2, "delta_g_a_to_b_kcal_per_mol": -15.2}
{"tautomer_a": "CSC(O)=COC(C)=O", "tautomer_b": "CSC(=O)COC(C)=O", "delta_h_a_to_b_kcal_per_mol": -18.5, "delta_g_a_to_b_kcal_per_mol": -18.2}
{"tautomer_a": "C=C(O)OC=C(O)SC", "tautomer_b": "CSC(=O)COC(C)=O", "delta_h_a_to_b_kcal_per_mol": -45.6, "delta_g_a_to_b_kcal_per_mol": -45.7}
{"tautomer_a": "C=C(O)OCC(=O)SC", "tautomer_b": "CSC(=O)COC(C)=O", "delta_h_a_to_b_kcal_per_mol": -26.5, "delta_g_a_to_b_kcal_per_mol": -26.9}
{"tautomer_a": "CSC(O)=CS(C)=O", "tautomer_b": "CSC(=O)CS(C)=O", "delta_h_a_to_b_kcal_per_mol": -10.9, "delta_g_a_to_b_kcal_per_mol": -11.5}